Bonds broken and formed, computed (isolated molecules, 298.15 K, bond dissociation enthalpies in kJ/mol, machine-learned potential, ±1.8 kJ/mol):

CCC(Cl)CN + water (O) → NCC(Cl)CO + methane (C); broken C-C in CCC(Cl)CN 375, O-H in water (O) 496; formed C-O in NCC(Cl)CO 398, C-H in methane (C) 438; ΔH 871 - 836 = 35 kJ/mol